## Reaction energies, calculated (isolated molecules, 298.15 K, from a machine-learned potential, ±0.7 kcal/mol)

reaction: type, ΔH (kcal/mol)
- OCCCC1CC1C=CC(F)(F)F -> C=CCC1CC1C=CC(F)(F)F + O: reverse of the addition of water to the C=C bond, 9.6
- C=CCC1CC1C=CC + FC(F)F -> C=CCC1CC1C=CC(F)(F)F + C: reverse of the exchange of groups with methane, -6.9
- C=CCC1C(Cl)C1C=CC(F)(F)F + Cl -> C=CCC1CC1C=CC(F)(F)F + ClCl: reverse of the chlorination of a saturated carbon, 27.0
- C=CCC1CC1CCC(F)(F)F -> C=CCC1CC1C=CC(F)(F)F + [H][H]: reverse of the hydrogenation of the C=C bond, 31.2
- FC(F)(F)C=CC1CC1CC(Br)CBr -> C=CCC1CC1C=CC(F)(F)F + BrBr: reverse of the addition of bromine to the C=C bond, 29.8
- C=CCC1CC1CC(Cl)C(F)(F)F -> C=CCC1CC1C=CC(F)(F)F + Cl: reverse of the addition of hydrogen chloride to the C=C bond, 12.8
- C=CCC1(Cl)CC1C=CC(F)(F)F + Cl -> C=CCC1CC1C=CC(F)(F)F + ClCl: reverse of the chlorination of a saturated carbon, 29.2
- C=CCC1CC1C(Cl)CC(F)(F)F -> C=CCC1CC1C=CC(F)(F)F + Cl: reverse of the addition of hydrogen chloride to the C=C bond, 15.8